# Computed bonds broken and formed (isolated molecules, 298.15 K, bond dissociation enthalpies in kJ/mol, from a machine-learned potential, ±2 kJ/mol)

CSC1COC(CN)C1 + S -> NS + CSC1COC(C)C1
Broken: N-C in CSC1COC(CN)C1 366.9, S-H in S 380.5
Formed: N-S in NS 278.6, C-H in CSC1COC(C)C1 429.7
ΔH = 747.4 - 708.3 = 39.1 kJ/mol